Calculated reaction thermochemistry (isolated molecules, 298.15 K, from a machine-learned potential, ±0.6 kcal/mol)

| reaction | type | ΔH (kcal/mol) |
| --- | --- | --- |
| Clc1ccc(C2CC2)o1 + hydrogen, [H][H] -> CCCc1ccc(Cl)o1 | opening of the three-membered ring with hydrogen | -36.6 |
| Clc1ccc(C2CC2)o1 + nitric acid, O[N+](=O)[O-] -> O=[N+]([O-])c1cc(Cl)oc1C1CC1 + water, O | nitration of the aromatic ring with nitric acid | -28.4 |